# Geometry, calculated (isolated molecules, Å, at the energy minimum)

29
C11H14N2O2
N 1.8379 -1.4351 -2.2733
C 0.0794 -0.7202 -0.7233
H -0.9837 -0.8237 -2.5859
O 1.3523 -1.6131 -3.3810
H 1.5127 0.3912 2.1025
C 1.1802 -0.4849 1.5452
N -2.4658 2.5085 0.1098
H -0.5868 1.5002 1.7382
H -3.3581 3.8223 1.4326
C -2.6015 3.0428 1.4453
C 2.3656 -1.2235 0.9463
C 0.9896 -1.8676 -1.0848
C -0.9013 -0.3110 -1.6368
H 0.6726 -1.1371 2.2637
H 1.2663 -3.0408 0.6478
H 2.7043 -2.9256 -0.3558
C -1.6451 1.4229 -0.1329
H 0.4094 -2.6863 -1.5041
H -1.6645 3.4949 1.7686
H -2.4882 1.0503 -2.0815
C 0.1824 -0.0582 0.4983
H -3.3059 2.5175 -0.4404
C 1.8729 -2.3528 0.0530
H 2.9911 -1.6321 1.7400
C -1.7471 0.7395 -1.3561
O 2.9250 -0.9244 -2.0619
H 2.9779 -0.5384 0.3622
C -0.6837 1.0010 0.7837
H -2.8880 2.2840 2.1807
SMILES: CNc1ccc2c(c1)CCC[C@@H]2[N+](=O)[O-]

21
C8H10N2S
H -0.4643 2.8001 0.4702
C -0.2503 -1.1721 3.3221
H 0.8316 1.0509 -4.3896
C -0.2673 1.7633 0.2362
H -0.8337 0.7576 -3.8124
C 0.2322 -0.9232 -0.3557
H -0.6066 1.1048 2.2455
H 0.3212 -2.3532 1.7246
C 0.2069 0.9137 -3.5115
H 0.5947 -0.5373 3.6089
H -1.1715 -0.6432 3.5621
H 0.4176 -1.9654 -0.5860
N -0.2335 -1.5386 1.9228
C -0.3463 0.7984 1.2443
H -0.2260 -2.0805 3.9177
C -0.1044 -0.5459 0.9557
C 0.3187 0.0404 -1.3413
H 0.4961 -1.0868 -3.0264
S 0.3128 2.3984 -2.4695
C 0.0635 1.3860 -1.0482
N 0.7086 -0.1676 -2.6696
SMILES: CNc1ccc2c(c1)NCS2

28
C11H12F3NS
H -2.7467 -0.4853 -0.4811
C -1.9968 -1.2243 -0.1904
H 4.8054 1.9137 -1.4953
H 4.2949 1.0165 -0.0730
H -1.5303 -2.4191 1.5363
H 3.3811 2.4451 -0.5810
F -3.9695 0.4425 2.1241
H -0.8751 -1.2147 -2.6154
C -0.6265 -0.7125 -0.5508
H -2.2026 -2.1179 -0.7814
N 3.1490 0.7134 -1.7947
F -2.4767 1.4672 0.9571
C -2.6727 0.7927 2.0915
H 1.3154 -0.3819 -3.3382
H -3.1987 -1.8597 1.4754
C 3.9371 1.5724 -0.9388
C -2.1660 -1.5710 1.2811
C -0.2068 -0.7741 -1.8856
C 1.5036 0.3519 -0.0421
C 1.9034 0.2726 -1.3716
F -2.4737 1.6434 3.1019
C -1.7863 -0.4342 2.2249
H 3.1689 0.9674 -2.7668
H -1.9135 -0.7642 3.2564
C 1.0214 -0.3036 -2.2995
C 0.2556 -0.1413 0.3613
S -0.0421 0.0002 2.0972
H 2.1481 0.8046 0.6987
SMILES: CNc1ccc2c(c1)S[C@@H](C(F)(F)F)CC2

26
C12H10F3N
N -1.5512 1.8179 -2.6270
C 0.4153 0.2213 0.0856
C 1.1869 -1.6558 2.0221
H -2.8164 -0.3671 -1.9730
H -2.5331 1.7721 -2.8327
H 2.1921 1.2956 0.6812
C -1.1398 0.9568 -1.6288
C 0.0071 1.1618 -0.8899
H -0.5556 -2.7534 1.4710
C -1.5440 -1.1238 -0.4471
C 1.5927 0.4116 0.8536
C -0.9556 3.1279 -2.7496
C 1.9720 -0.5020 1.7993
F 0.8146 -3.6724 3.1851
F 2.8595 -3.1076 2.8067
H 0.6136 2.0431 -1.0422
H -2.1469 -2.0060 -0.2767
C 1.6349 -2.6243 3.0691
C -0.3637 -0.9386 0.3179
C 0.0438 -1.8707 1.2977
F 1.7105 -2.0459 4.2783
H 2.8703 -0.3485 2.3806
H -1.4729 3.6748 -3.5325
H 0.0908 3.0387 -3.0395
C -1.9186 -0.2108 -1.3885
H -1.0061 3.7052 -1.8209
SMILES: CNc1ccc2cc(C(F)(F)F)ccc2c1

43
C15H19BFN3O4
C 4.9045 2.9006 2.3403
H 1.6540 0.0586 -3.4498
H -3.4100 -2.0477 1.9597
N 2.7790 1.5428 2.3074
C -4.9683 -3.0602 0.2978
O 4.1868 4.0756 2.0193
H -5.4165 -2.5522 1.1516
H -1.2915 -1.1376 2.7649
H 0.8212 -0.0760 2.3727
H -4.1168 -0.2750 -2.6604
O -1.3990 0.7312 -3.2154
H 3.7324 2.2106 3.9994
O -1.6034 -2.0716 -3.3033
H 3.6381 0.3004 0.9426
C 0.6170 -0.0080 1.3124
N 0.7865 0.4955 -3.6952
C -2.7121 -1.6159 1.2585
H 4.5840 0.9327 3.1402
C -0.2628 0.4702 -2.8379
H -1.9158 -2.1575 -4.2072
H -5.7759 -3.4803 -0.2953
H -4.3486 -3.8808 0.6710
C -0.9156 -0.4731 -0.5689
C -2.1227 -1.0531 -1.0525
C 2.8595 1.0632 0.9990
H 5.3762 2.4837 1.4483
C -0.6025 -0.5212 0.8189
H -4.3297 -2.2743 -1.5244
C 4.0158 1.8569 3.0090
C -1.5316 -1.1040 1.7101
H 3.6995 3.8839 1.2139
B -2.4345 -1.2550 -2.5849
C 0.0493 0.1719 -1.4120
C 1.2321 0.6567 -0.8984
F 3.3213 2.0730 0.0777
C -3.0185 -1.6027 -0.1291
H 5.6931 3.1889 3.0349
H 0.5720 0.6308 -4.6666
O -3.6534 -0.9565 -3.1492
H 2.0780 2.2630 2.4055
C 1.5391 0.5657 0.4748
N -4.2285 -2.1370 -0.5343
H 1.9181 1.1837 -1.5451
SMILES: CNc1ccc2cc([C@@H](F)NCCO)cc(C(N)=O)c2c1B(O)O

21
C9H10N2
H -1.8720 0.5007 -3.9409
C 0.4278 -0.1142 1.1545
H 2.2499 -2.1511 1.2565
N 0.9710 -0.7749 2.2564
H -0.9194 -1.3965 -2.6094
C -0.3807 1.9994 0.2381
H 2.0217 -2.3942 3.0007
C -0.5160 -0.0452 -1.0316
N -0.9607 -0.4583 -2.2619
C 1.5282 -2.0966 2.0794
H 1.5387 -0.1709 2.8258
H 0.2464 -1.8512 -0.1164
C -1.3622 1.7429 -2.1766
H 0.7338 -2.8162 1.8830
C -1.4712 0.6243 -2.9508
C -0.7534 1.3385 -0.9427
H -1.6797 2.7334 -2.4521
H 0.4702 1.7776 2.1823
H -0.5438 3.0626 0.3505
C 0.0779 -0.7898 -0.0062
C 0.1938 1.2798 1.2615
SMILES: CNc1ccc2cc[nH]c2c1